# Bond lengths and angles, computed (isolated molecules, atoms numbered as in the SMILES, hydrogens last)

## CC(C)(C)C(F)(F)[C@@]12NCCC[C@@]1(C(C)(C)C)CC[C@@H]2N

| bond | length (Å) |
| --- | --- |
| C1-C2 | 1.530 |
| C2-C3 | 1.538 |
| C2-C4 | 1.535 |
| C2-C5 | 1.580 |
| C5-F6 | 1.374 |
| C5-F7 | 1.373 |
| C5-C8 | 1.596 |
| C8-N9 | 1.447 |
| N9-C10 | 1.481 |
| C10-C11 | 1.542 |
| C11-C12 | 1.534 |
| C12-C13 | 1.529 |
| C13-C14 | 1.638 |
| C14-C15 | 1.543 |
| C14-C16 | 1.545 |
| C14-C17 | 1.543 |
| C13-C18 | 1.531 |
| C18-C19 | 1.542 |
| C19-C20 | 1.558 |
| C20-N21 | 1.462 |
| C13-C8 | 1.591 |
| C20-C8 | 1.566 |

| angle | value (degrees) |
| --- | --- |
| C1-C2-C3 | 107.4 |
| C1-C2-C4 | 107.5 |
| C1-C2-C5 | 116.2 |
| C3-C2-C4 | 106.3 |
| C3-C2-C5 | 106.2 |
| C4-C2-C5 | 112.7 |
| C2-C5-F6 | 106.6 |
| C2-C5-F7 | 103.7 |
| C2-C5-C8 | 120.1 |
| F6-C5-F7 | 103.9 |
| F6-C5-C8 | 108.4 |
| F7-C5-C8 | 112.7 |
| C5-C8-N9 | 109.5 |
| C5-C8-C13 | 118.3 |

## CC(C)(C)C(F)(F)[C@@]12NCCC[C@@]1(C(C)(C)C)CC[C@H]2N

| bond | length (Å) |
| --- | --- |
| C1-C2 | 1.540 |
| C2-C3 | 1.531 |
| C2-C4 | 1.527 |
| C2-C5 | 1.563 |
| C5-F6 | 1.378 |
| C5-F7 | 1.373 |
| C5-C8 | 1.618 |
| C8-N9 | 1.445 |
| N9-C10 | 1.477 |
| C10-C11 | 1.548 |
| C11-C12 | 1.539 |
| C12-C13 | 1.527 |
| C13-C14 | 1.641 |
| C14-C15 | 1.542 |
| C14-C16 | 1.538 |
| C14-C17 | 1.553 |
| C13-C18 | 1.543 |
| C18-C19 | 1.552 |
| C19-C20 | 1.537 |
| C20-N21 | 1.463 |
| C13-C8 | 1.597 |
| C20-C8 | 1.535 |

| angle | value (degrees) |
| --- | --- |
| C1-C2-C3 | 106.0 |
| C1-C2-C4 | 107.3 |
| C1-C2-C5 | 106.8 |
| C3-C2-C4 | 111.0 |
| C3-C2-C5 | 112.2 |
| C4-C2-C5 | 113.1 |
| C2-C5-F6 | 104.5 |
| C2-C5-F7 | 105.0 |
| C2-C5-C8 | 124.3 |
| F6-C5-F7 | 103.7 |
| F6-C5-C8 | 105.6 |
| F7-C5-C8 | 111.7 |
| C5-C8-N9 | 109.1 |
| C5-C8-C13 | 114.1 |

## CC(C)(C)C(F)(F)[C@@H]1CN[C@@H](S)C[C@@H]1C#CC#N

| bond | length (Å) |
| --- | --- |
| C1-C2 | 1.528 |
| C2-C3 | 1.530 |
| C2-C4 | 1.529 |
| C2-C5 | 1.536 |
| C5-F6 | 1.372 |
| C5-F7 | 1.369 |
| C5-C8 | 1.536 |
| C8-C9 | 1.528 |
| C9-N10 | 1.462 |
| N10-C11 | 1.454 |
| C11-S12 | 1.806 |
| C11-C13 | 1.520 |
| C13-C14 | 1.541 |
| C14-C15 | 1.462 |
| C15#C16 | 1.209 |
| C16-C17 | 1.374 |
| C17#N18 | 1.161 |
| C14-C8 | 1.543 |

| angle | value (degrees) |
| --- | --- |
| C1-C2-C3 | 109.3 |
| C1-C2-C4 | 109.7 |
| C1-C2-C5 | 110.6 |
| C3-C2-C4 | 109.0 |
| C3-C2-C5 | 108.4 |
| C4-C2-C5 | 109.7 |
| C2-C5-F6 | 107.6 |
| C2-C5-F7 | 109.1 |
| C2-C5-C8 | 116.8 |
| F6-C5-F7 | 105.0 |
| F6-C5-C8 | 109.0 |
| F7-C5-C8 | 108.7 |
| C5-C8-C9 | 113.0 |
| C5-C8-C14 | 113.4 |

## CC(C)(C)C(F)(F)[C@@H]1CN[C@H](S)C[C@H]1C#CC#N

| bond | length (Å) |
| --- | --- |
| C1-C2 | 1.529 |
| C2-C3 | 1.530 |
| C2-C4 | 1.528 |
| C2-C5 | 1.533 |
| C5-F6 | 1.372 |
| C5-F7 | 1.368 |
| C5-C8 | 1.546 |
| C8-C9 | 1.529 |
| C9-N10 | 1.457 |
| N10-C11 | 1.439 |
| C11-S12 | 1.857 |
| C11-C13 | 1.520 |
| C13-C14 | 1.540 |
| C14-C15 | 1.460 |
| C15#C16 | 1.209 |
| C16-C17 | 1.374 |
| C17#N18 | 1.161 |
| C14-C8 | 1.543 |

| angle | value (degrees) |
| --- | --- |
| C1-C2-C3 | 109.3 |
| C1-C2-C4 | 110.1 |
| C1-C2-C5 | 109.6 |
| C3-C2-C4 | 109.0 |
| C3-C2-C5 | 108.8 |
| C4-C2-C5 | 110.0 |
| C2-C5-F6 | 108.4 |
| C2-C5-F7 | 108.8 |
| C2-C5-C8 | 116.0 |
| F6-C5-F7 | 104.2 |
| F6-C5-C8 | 108.9 |
| F7-C5-C8 | 109.8 |
| C5-C8-C9 | 111.0 |
| C5-C8-C14 | 113.9 |

## CC(C)(C)C(F)(F)[C@@H]1CS[C@@H]1O

| bond | length (Å) |
| --- | --- |
| C1-C2 | 1.526 |
| C2-C3 | 1.530 |
| C2-C4 | 1.529 |
| C2-C5 | 1.531 |
| C5-F6 | 1.374 |
| C5-F7 | 1.376 |
| C5-C8 | 1.518 |
| C8-C9 | 1.537 |
| C9-S10 | 1.830 |
| S10-C11 | 1.842 |
| C11-O12 | 1.389 |
| C11-C8 | 1.558 |

| angle | value (degrees) |
| --- | --- |
| C1-C2-C3 | 109.3 |
| C1-C2-C4 | 109.6 |
| C1-C2-C5 | 110.9 |
| C3-C2-C4 | 109.2 |
| C3-C2-C5 | 108.4 |
| C4-C2-C5 | 109.4 |
| C2-C5-F6 | 108.3 |
| C2-C5-F7 | 109.6 |
| C2-C5-C8 | 119.1 |
| F6-C5-F7 | 104.5 |
| F6-C5-C8 | 105.8 |
| F7-C5-C8 | 108.5 |
| C5-C8-C9 | 113.7 |
| C5-C8-C11 | 120.5 |